Conformers, calculated (gas phase, atoms numbered as in the SMILES, hydrogens last, from a machine-learned potential, ±0.004 eV)

COC(=O)[C@]1(Cl)C[C@H](C)[C@@H]2C[C@H](C(F)(F)S)NC[C@@H]21

conformer: shape | energy above the lowest (eV)
1: C1-O2-C3-O4 -2°; O2-C3-C5-Cl6 -57°; C11-C12-C13-F14 57°; C12-C13-S16-H33 -48° | 0.000
2: C1-O2-C3-O4 -1°; O2-C3-C5-Cl6 -53°; C11-C12-C13-F14 -58°; C12-C13-S16-H33 50° | 0.027
3: C1-O2-C3-O4 2°; O2-C3-C5-Cl6 92°; C11-C12-C13-F14 173°; C12-C13-S16-H33 -47° | 0.032
4: C1-O2-C3-O4 1°; O2-C3-C5-Cl6 141°; C11-C12-C13-F14 47°; C12-C13-S16-H33 -76°; C8 on C10 equatorial; C13 on C12 equatorial; C5 on C19 axial | 0.092

CC/C(=N/O)C(F)F

1: C1-C2-C3-N4 -1°; C3-N4-O5-H14 179°; C2-C3-C6-F7 54° | 0.000
2: C1-C2-C3-N4 -93°; C3-N4-O5-H14 179°; C2-C3-C6-F7 -50° | 0.025
3: C1-C2-C3-N4 0°; C3-N4-O5-H14 180°; C2-C3-C6-F7 -120° | 0.182
4: C1-C2-C3-N4 -110°; C3-N4-O5-H14 -180°; C2-C3-C6-F7 -116° | 0.185

C#Cc1cccc(C=O)c1OCC

1: C6-C7-C8-O9 -1°; C7-C10-O11-C12 -104°; C10-O11-C12-C13 -173° | 0.000
2: C6-C7-C8-O9 -4°; C7-C10-O11-C12 -111°; C10-O11-C12-C13 76° | 0.023
3: C6-C7-C8-O9 -168°; C7-C10-O11-C12 -89°; C10-O11-C12-C13 172° | 0.082